Conformers (computed, gas phase, atoms numbered as in the SMILES, hydrogens last, ±0.004 eV)

**CO[C@@H](O)[C@H](c1ccncn1)C(C)(C)C**

conformer	shape	relative energy (eV)
1	C1-O2-C3-O4 62°; O2-C3-O4-H20 74°; O2-C3-C5-C6 -57°; C3-C5-C6-C7 133°; C3-C5-C12-C13 -48°; hydrogen bond O4-H···N11 1.94 Å	0.000
2	C1-O2-C3-O4 68°; O2-C3-O4-H20 61°; O2-C3-C5-C6 -178°; C3-C5-C6-C7 123°; C3-C5-C12-C13 160°	0.178
3	C1-O2-C3-O4 67°; O2-C3-O4-H20 -151°; O2-C3-C5-C6 -172°; C3-C5-C6-C7 134°; C3-C5-C12-C13 40°	0.208
4	C1-O2-C3-O4 -47°; O2-C3-O4-H20 95°; O2-C3-C5-C6 -71°; C3-C5-C6-C7 131°; C3-C5-C12-C13 68°; hydrogen bond O4-H···N11 1.90 Å	0.212
5	C1-O2-C3-O4 169°; O2-C3-O4-H20 -45°; O2-C3-C5-C6 -43°; C3-C5-C6-C7 -55°; C3-C5-C12-C13 77°	0.245

**COc1ccc(/C(C)=C\[Si](C)(C)C)cc1**

conformer	shape	relative energy (eV)
1	C1-O2-C3-C4 -179°; C5-C6-C7-C8 -62°; C7-C9-Si10-C11 -153°	0.000
2	C1-O2-C3-C4 -179°; C5-C6-C7-C8 -63°; C7-C9-Si10-C11 -31°	0.000
3	C1-O2-C3-C4 -2°; C5-C6-C7-C8 -64°; C7-C9-Si10-C11 -34°	0.005
4	C1-O2-C3-C4 179°; C5-C6-C7-C8 -117°; C7-C9-Si10-C11 153°	0.005

**CC(C)(C)c1cccc(CC=O)c1**

conformer	shape	relative energy (eV)
1	C1-C2-C5-C6 0°; C8-C9-C10-C11 103°; C9-C10-C11-O12 122°	0.000
2	C1-C2-C5-C6 120°; C8-C9-C10-C11 76°; C9-C10-C11-O12 -124°	0.005
3	C1-C2-C5-C6 2°; C8-C9-C10-C11 97°; C9-C10-C11-O12 3°	0.044
4	C1-C2-C5-C6 -178°; C8-C9-C10-C11 -68°; C9-C10-C11-O12 5°	0.050